**Isomers of C7H14O3S, calculated (gas phase, 298.15 K, ±0.009 eV)**

| isomer | relative enthalpy (eV) |
| --- | --- |
| CC[C@@H]1CO[C@H](S(C)(=O)=O)C1 | 0.000 |
| CC[C@@H]1CO[C@@H](S(C)(=O)=O)C1 | 0.011 |